## Bond lengths and angles (calculated, isolated molecules, atoms numbered as in the SMILES, hydrogens last)

### FC(F)(F)[C@H]1C[N@]1Cl

bond	length (Å)
F1-C2	1.333
C2-F3	1.331
C2-F4	1.338
C2-C5	1.499
C5-C6	1.475
C6-N7	1.474
N7-Cl8	1.739
N7-C5	1.466
C5-H9	1.080
C6-H10	1.079
C6-H11	1.079

angle	value (degrees)
F1-C2-F3	107.9
F1-C2-F4	107.5
F1-C2-C5	111.3
F3-C2-F4	107.8
F3-C2-C5	112.2
F4-C2-C5	109.9
C2-C5-C6	121.3
C2-C5-N7	114.5
C6-C5-N7	60.1
C5-C6-N7	59.6
C6-N7-Cl8	112.3
C6-N7-C5	60.2
Cl8-N7-C5	111.5

### FC(F)(F)[C@H]1C[N@@]1Cl

bond	length (Å)
F1-C2	1.330
C2-F3	1.333
C2-F4	1.340
C2-C5	1.503
C5-C6	1.478
C6-N7	1.471
N7-Cl8	1.739
N7-C5	1.471
C5-H9	1.081
C6-H10	1.079
C6-H11	1.080

angle	value (degrees)
F1-C2-F3	108.0
F1-C2-F4	107.4
F1-C2-C5	114.0
F3-C2-F4	107.3
F3-C2-C5	111.5
F4-C2-C5	108.4
C2-C5-C6	120.6
C2-C5-N7	124.0
C6-C5-N7	59.8
C5-C6-N7	59.9
C6-N7-Cl8	113.8
C6-N7-C5	60.3
Cl8-N7-C5	116.0

### C=CCCOc1ccc(C#Cc2cccc(Cl)c2)c2c1[C@H](O)C2

bond	length (Å)
C1=C2	1.332
C2-C3	1.497
C3-C4	1.515
C4-O5	1.429
O5-C6	1.349
C6:C7	1.404
C7:C8	1.387
C8:C9	1.409
C9-C10	1.423
C10#C11	1.212
C11-C12	1.426
C12:C13	1.400
C13:C14	1.387
C14:C15	1.391
C15:C16	1.389
C16-Cl17	1.732
C16:C18	1.386
C9:C19	1.387
C19:C20	1.390
C20-C21	1.528
C21-O22	1.407
C21-C23	1.572
C20:C6	1.391
C18:C12	1.400
C23-C19	1.512
C1-H24	1.080
C1-H25	1.082
C2-H26	1.083
C3-H27	1.092
C3-H28	1.091
C4-H29	1.091
C4-H30	1.093
C7-H31	1.081
C8-H32	1.081
C13-H33	1.080
C14-H34	1.080
C15-H35	1.080
C18-H36	1.080
C21-H37	1.088
O22-H38	0.961
C23-H39	1.089
C23-H40	1.090

angle	value (degrees)
C1-C2-C3	124.0
C2-C3-C4	112.5
C3-C4-O5	107.6
C4-O5-C6	116.0
O5-C6-C7	117.1
O5-C6-C20	126.8
C7-C6-C20	116.1
C6-C7-C8	122.0
C7-C8-C9	122.2
C8-C9-C10	122.5
C8-C9-C19	114.7
C10-C9-C19	122.8
C9-C10-C11	178.8
C10-C11-C12	179.6